Conformers, computed (isolated molecules, atoms numbered as in the SMILES, hydrogens last, ±0.4 kJ/mol):

O=C(c1nnco1)c1c(O)cccc1B(O)O

conformer: shape | ΔE (kJ/mol)
1: O1-C2-C3-N4 -144°; O1-C2-C8-C9 21°; C8-C9-O10-H19 -7°; C13-C14-B15-O16 50°; C14-B15-O16-H23 18°; hydrogen bond O10-H···O1 1.74 Å | 0.00
2: O1-C2-C3-N4 28°; O1-C2-C8-C9 24°; C8-C9-O10-H19 -9°; C13-C14-B15-O16 33°; C14-B15-O16-H23 -172°; hydrogen bond O10-H···O1 1.73 Å | 12.82
3: O1-C2-C3-N4 -172°; O1-C2-C8-C9 53°; C8-C9-O10-H19 178°; C13-C14-B15-O16 -142°; C14-B15-O16-H23 180° | 19.33
4: O1-C2-C3-N4 -177°; O1-C2-C8-C9 -100°; C8-C9-O10-H19 -177°; C13-C14-B15-O16 -162°; C14-B15-O16-H23 -179° | 28.85

O=C(O)c1cccc(/C=C\CC(F)(F)F)c1

1: O1-C2-O3-H17 0°; O1-C2-C4-C5 -179°; C7-C8-C9-C10 -48°; C9-C10-C11-C12 117°; C10-C11-C12-F13 178° | 0.00
2: O1-C2-O3-H17 0°; O1-C2-C4-C5 0°; C7-C8-C9-C10 136°; C9-C10-C11-C12 116°; C10-C11-C12-F13 58° | 0.19
3: O1-C2-O3-H17 0°; O1-C2-C4-C5 1°; C7-C8-C9-C10 -46°; C9-C10-C11-C12 117°; C10-C11-C12-F13 177° | 0.24
4: O1-C2-O3-H17 0°; O1-C2-C4-C5 178°; C7-C8-C9-C10 -142°; C9-C10-C11-C12 139°; C10-C11-C12-F13 -61° | 0.62

N#Cc1ccc(/C=C\[C@@H](C=O)c2ccco2)cc1

1: C5-C6-C7-C8 -39°; C7-C8-C9-C10 102°; C8-C9-C10-O11 -108°; C8-C9-C12-C13 129° | 0.00
2: C5-C6-C7-C8 -40°; C7-C8-C9-C10 104°; C8-C9-C10-O11 -104°; C8-C9-C12-C13 5° | 0.21
3: C5-C6-C7-C8 37°; C7-C8-C9-C10 143°; C8-C9-C10-O11 -4°; C8-C9-C12-C13 -10° | 0.44
4: C5-C6-C7-C8 42°; C7-C8-C9-C10 129°; C8-C9-C10-O11 7°; C8-C9-C12-C13 -88° | 2.02
5: C5-C6-C7-C8 132°; C7-C8-C9-C10 105°; C8-C9-C10-O11 -35°; C8-C9-C12-C13 -5° | 4.35

C=C(/C=C/CN)CF

1: C1-C2-C3-C4 -180°; C3-C4-C5-N6 124°; C4-C5-N6-H15 -66°; C1-C2-C7-F8 0° | 0.00
2: C1-C2-C3-C4 180°; C3-C4-C5-N6 0°; C4-C5-N6-H15 -59°; C1-C2-C7-F8 0° | 0.93
3: C1-C2-C3-C4 180°; C3-C4-C5-N6 116°; C4-C5-N6-H15 64°; C1-C2-C7-F8 0° | 1.03
4: C1-C2-C3-C4 -180°; C3-C4-C5-N6 124°; C4-C5-N6-H15 62°; C1-C2-C7-F8 0° | 7.26
5: C1-C2-C3-C4 -34°; C3-C4-C5-N6 124°; C4-C5-N6-H15 176°; C1-C2-C7-F8 125° | 10.37

18
C=C(/C=C/CN)CF conformer 1, 0.00 kJ/mol
C -0.07 -0.62 -2.75
C -0.35 -0.65 -1.45
C 0.48 0.05 -0.47
C 0.28 0.07 0.85
C 1.16 0.81 1.81
N 0.34 1.73 2.60
C -1.52 -1.42 -0.92
F -2.23 -2.03 -1.94
H 0.79 -0.06 -3.11
H -0.68 -1.14 -3.47
H 1.32 0.60 -0.88
H -0.56 -0.45 1.30
H 1.62 0.10 2.50
H 1.97 1.30 1.25
H -0.04 2.45 2.01
H 0.91 2.19 3.30
H -2.21 -0.75 -0.39
H -1.20 -2.20 -0.23

18
C=C(/C=C/CN)CF conformer 2, 0.93 kJ/mol
C -0.12 2.16 1.47
C -0.10 1.44 0.34
C 0.02 -0.02 0.38
C 0.04 -0.82 -0.69
C 0.16 -2.32 -0.65
N 0.27 -2.95 0.66
C -0.21 2.09 -1.00
F -0.32 3.46 -0.89
H -0.05 1.67 2.43
H -0.21 3.24 1.45
H 0.09 -0.45 1.37
H -0.03 -0.40 -1.69
H -0.69 -2.75 -1.17
H 1.04 -2.61 -1.23
H 1.08 -2.61 1.16
H -0.54 -2.74 1.22
H 0.68 1.88 -1.60
H -1.09 1.73 -1.54

18
C=C(/C=C/CN)CF conformer 3, 1.03 kJ/mol
C 2.74 -0.02 -0.57
C 1.57 0.20 0.05
C 0.30 0.01 -0.64
C -0.91 0.20 -0.10
C -2.19 -0.04 -0.85
N -3.03 -1.12 -0.30
C 1.52 0.66 1.48
F 2.78 0.80 2.01
H 3.68 0.13 -0.06
H 2.76 -0.35 -1.59
H 0.37 -0.31 -1.67
H -1.02 0.51 0.93
H -2.80 0.87 -0.85
H -1.97 -0.28 -1.89
H -3.34 -0.88 0.63
H -2.48 -1.96 -0.21
H 1.02 1.63 1.55
H 0.98 -0.06 2.09

18
C=C(/C=C/CN)CF conformer 4, 7.26 kJ/mol
C 1.06 2.56 0.73
C 0.82 1.25 0.71
C -0.23 0.68 -0.13
C -0.55 -0.62 -0.22
C -1.64 -1.15 -1.09
N -1.12 -2.17 -1.99
C 1.61 0.29 1.55
F 2.57 0.95 2.30
H 1.84 2.98 1.36
H 0.48 3.23 0.11
H -0.78 1.39 -0.74
H -0.01 -1.35 0.37
H -2.46 -1.52 -0.45
H -2.05 -0.34 -1.69
H -0.75 -2.95 -1.46
H -1.87 -2.55 -2.56
H 2.12 -0.44 0.93
H 0.96 -0.24 2.25

C=C(/C=C\CN)CF

1: C1-C2-C3-C4 43°; C3-C4-C5-N6 141°; C4-C5-N6-H15 -69°; C1-C2-C7-F8 4° | 0.00
2: C1-C2-C3-C4 44°; C3-C4-C5-N6 131°; C4-C5-N6-H15 61°; C1-C2-C7-F8 -125° | 1.08
3: C1-C2-C3-C4 176°; C3-C4-C5-N6 110°; C4-C5-N6-H15 -72°; C1-C2-C7-F8 123° | 1.12
4: C1-C2-C3-C4 176°; C3-C4-C5-N6 -78°; C4-C5-N6-H15 -171°; C1-C2-C7-F8 110° | 1.77
5: C1-C2-C3-C4 -46°; C3-C4-C5-N6 106°; C4-C5-N6-H15 -52°; C1-C2-C7-F8 124° | 3.80

18
C=C(/C=C\CN)CF conformer 1, 0.00 kJ/mol
C -1.11 -0.21 1.55
C -0.05 -0.83 1.04
C 0.17 -1.09 -0.39
C -0.06 -0.25 -1.41
C -0.54 1.17 -1.32
N 0.16 1.97 -2.32
C 1.04 -1.37 1.92
F 0.75 -1.22 3.26
H -1.91 0.13 0.91
H -1.21 -0.06 2.61
H 0.57 -2.07 -0.64
H 0.14 -0.59 -2.41
H -1.60 1.20 -1.56
H -0.44 1.53 -0.29
H 1.13 2.07 -2.06
H -0.23 2.91 -2.35
H 1.99 -0.85 1.73
H 1.19 -2.44 1.73

18
C=C(/C=C\CN)CF conformer 2, 1.08 kJ/mol
C 1.69 0.98 0.22
C 0.59 0.74 0.94
C -0.77 0.72 0.38
C -1.15 0.14 -0.77
C -0.30 -0.68 -1.70
N -0.92 -1.95 -2.09
C 0.68 0.55 2.42
F 0.10 -0.66 2.79
H 1.64 1.22 -0.83
H 2.67 0.98 0.69
H -1.54 1.19 0.99
H -2.20 0.21 -1.05
H -0.10 -0.13 -2.61
H 0.66 -0.90 -1.24
H -1.79 -1.79 -2.57
H -1.15 -2.49 -1.26
H 0.14 1.34 2.95
H 1.72 0.54 2.75

18
C=C(/C=C\CN)CF conformer 3, 1.12 kJ/mol
C -2.17 1.28 -1.20
C -1.13 0.74 -0.53
C -0.03 0.14 -1.28
C 1.14 -0.38 -0.88
C 1.73 -0.53 0.49
N 1.74 -1.95 0.84
C -1.16 0.78 0.97
F -1.06 -0.50 1.50
H -2.18 1.30 -2.28
H -3.01 1.71 -0.68
H -0.22 0.11 -2.35
H 1.76 -0.82 -1.66
H 2.77 -0.20 0.44
H 1.22 0.10 1.22
H 0.78 -2.24 1.02
H 2.25 -2.09 1.70
H -2.10 1.20 1.31
H -0.34 1.36 1.37

18
C=C(/C=C\CN)CF conformer 4, 1.77 kJ/mol
C 1.96 1.77 0.66
C 1.03 0.94 0.18
C 1.09 -0.48 0.55
C 0.25 -1.49 0.27
C -1.03 -1.45 -0.52
N -2.13 -0.89 0.29
C -0.06 1.49 -0.68
F 0.11 1.05 -2.00
H 2.76 1.42 1.31
H 1.95 2.83 0.42
H 1.96 -0.73 1.16
H 0.51 -2.45 0.69
H -0.91 -0.84 -1.40
H -1.24 -2.47 -0.85
H -3.01 -1.02 -0.19
H -2.20 -1.40 1.16
H -1.04 1.16 -0.35
H -0.01 2.57 -0.70

N=C(Cc1cccs1)c1ccc([N+](=O)[O-])cc1

1: N1-C2-C3-C4 -3°; C2-C3-C4-C5 85°; N1-C2-C9-C10 178°; C11-C12-N13-O14 -1° | 0.00
2: N1-C2-C3-C4 -105°; C2-C3-C4-C5 30°; N1-C2-C9-C10 -9°; C11-C12-N13-O14 180° | 3.27
3: N1-C2-C3-C4 -116°; C2-C3-C4-C5 -136°; N1-C2-C9-C10 12°; C11-C12-N13-O14 0° | 4.40
4: N1-C2-C3-C4 122°; C2-C3-C4-C5 115°; N1-C2-C9-C10 138°; C11-C12-N13-O14 180° | 7.36